Effects of one substituent, computed (gas phase, 298.15 K, machine-learned potential, ±2 kJ/mol)

**Bond dissociation enthalpy**

substituent,molecule,product,bond dissociation enthalpy (kJ/mol)
dimethylamino,CN(C)c1cocc1-c1ccccc1,CN(C)c1[c]occ1-c1ccccc1 + [H],497.7
aminomethyl,NCc1cocc1-c1ccccc1,NCc1[c]occ1-c1ccccc1 + [H],499.7
methoxycarbonyl,COC(=O)c1cocc1-c1ccccc1,COC(=O)c1[c]occ1-c1ccccc1 + [H],503.8
mercapto,Sc1cocc1-c1ccccc1,Sc1[c]occ1-c1ccccc1 + [H],504.8
carbamoyl,NC(=O)c1cocc1-c1ccccc1,NC(=O)c1[c]occ1-c1ccccc1 + [H],506.7

**Deprotonation enthalpy**

substituent,molecule,product,deprotonation enthalpy (kJ/mol)
acetamido,CC(=O)NC(NC(=O)c1ccccc1)[N+](=O)[O-],CC(=O)NC([N-]C(=O)c1ccccc1)[N+](=O)[O-],1381.5
formyl,O=CC(NC(=O)c1ccccc1)[N+](=O)[O-],O=CC([N-]C(=O)c1ccccc1)[N+](=O)[O-],1390.4
dimethylamino,CN(C)C(NC(=O)c1ccccc1)[N+](=O)[O-],CN(C)C([N-]C(=O)c1ccccc1)[N+](=O)[O-],1401.8
amino,NC(NC(=O)c1ccccc1)[N+](=O)[O-],NC([N-]C(=O)c1ccccc1)[N+](=O)[O-],1404.0
vinyl,C=CC(NC(=O)c1ccccc1)[N+](=O)[O-],C=CC([N-]C(=O)c1ccccc1)[N+](=O)[O-],1409.8

**Proton affinity**

substituent	molecule	product	proton affinity (kJ/mol)
bromo	2-bromopyridine, Brc1ccccn1	Brc1cccc[nH+]1	905.9
carboxy	2-carboxypyridine, O=C(O)c1ccccn1	O=C(O)c1cccc[nH+]1	913.0
ethyl	2-ethylpyridine, CCc1ccccn1	CCc1cccc[nH+]1	950.9
tert-butyl	2-tert-butylpyridine, CC(C)(C)c1ccccn1	CC(C)(C)c1cccc[nH+]1	960.0
dimethylamino	2-dimethylaminopyridine, CN(C)c1ccccn1	CN(C)c1cccc[nH+]1	974.7